One bond to hydrogen stretched or pressed: computed positions (Å) and forces (kcal/mol/Å, ±0.2); atoms in the order of the SMILES, hydrogens last

molecule                             bond     relaxed length (Å)  length (Å)  force on H, away from its neighbour (kcal/mol/Å)  energy above the relaxed shape (kcal/mol)
N#CC/C=C\C=C/c1ccc([N+](=O)[O-])cc1  C16–H26  1.082               0.952       153.9                                             8.8

N#CC/C=C\C=C/c1ccc([N+](=O)[O-])cc1:

Positions:
N1 1.031 6.025 0.064
C2 1.391 5.041 -0.423
C3 1.824 3.787 -1.047
C4 0.662 2.856 -1.259
C5 0.603 1.575 -0.865
C6 1.665 0.837 -0.204
C7 1.558 -0.397 0.326
C8 0.339 -1.208 0.444
C9 -0.894 -0.654 0.807
C10 -2.026 -1.450 0.920
C11 -1.910 -2.807 0.669
N12 -3.104 -3.653 0.781
O13 -2.978 -4.845 0.539
O14 -4.152 -3.115 1.108
C15 -0.702 -3.397 0.331
C16 0.420 -2.589 0.231
H17 2.592 3.344 -0.419
H18 2.286 4.039 -2.004
H19 -0.187 3.282 -1.777
H20 -0.306 1.031 -1.091
H21 2.649 1.286 -0.185
H22 2.465 -0.866 0.690
H23 -0.963 0.401 1.031
H24 -2.981 -1.039 1.207
H25 -0.655 -4.459 0.156
H26 1.259 -2.978 0.005

Forces:
N1 -0.3 0.7 0.3
C2 0.4 -1.3 -0.5
C3 -0.8 0.9 -0.2
C4 0.4 0.7 0.0
C5 -0.7 -0.7 0.1
C6 0.4 -0.3 -0.1
C7 0.3 0.0 0.1
C8 -3.4 0.0 0.7
C9 0.1 1.1 -0.1
C10 0.4 1.0 0.2
C11 -0.4 -1.8 -0.1
N12 -0.2 -0.9 -0.2
O13 0.1 0.9 0.3
O14 0.1 0.2 0.0
C15 -1.3 2.5 0.6
C16 -131.5 60.6 35.5
H17 0.6 -0.2 0.3
H18 0.0 -0.1 0.1
H19 -0.2 0.0 -0.1
H20 0.3 0.1 0.1
H21 0.1 0.0 0.1
H22 -0.1 0.2 -0.1
H23 -0.1 -0.4 0.0
H24 0.1 -0.1 -0.2
H25 0.1 -0.2 0.0
H26 135.6 -62.9 -36.6